Geometry, calculated (isolated molecules, Å, at the energy minimum)

CC(C)=C=O, C4H6O

Rotational constants (GHz): 8.331, 3.895, 2.744

11
CC(C)=C=O C4H6O
H -1.647 0.968 0.394
C -1.040 0.199 0.874
C 0.054 -1.579 -0.398
H -0.576 0.643 1.755
H -1.704 -0.596 1.206
C 0.011 -0.308 -0.076
C 1.011 0.654 -0.658
H 1.585 1.135 0.136
O 0.092 -2.711 -0.684
H 1.712 0.158 -1.326
H 0.502 1.437 -1.223

CC(C)C(=C=O)CCC#N, C8H11NO

Rotational constants (GHz): 1.538, 0.984, 0.787

21
CC(C)C(=C=O)CCC#N C8H11NO
C -0.421 -1.984 -0.019
C -1.641 0.089 0.313
C 1.997 -0.923 -0.811
N -0.584 -0.210 3.620
H 2.906 -0.380 -1.065
H -2.435 -0.606 0.583
H 2.220 -1.584 0.026
H 1.537 1.566 -1.862
H -2.005 0.676 -0.532
H -0.153 1.737 -1.401
C 0.628 1.011 -1.629
H -2.324 1.591 1.717
C 0.878 0.052 -0.468
H 1.205 0.640 0.397
H 1.720 -1.537 -1.670
H -0.656 1.803 1.213
C -1.404 1.057 1.481
O -0.450 -3.148 0.019
C -0.397 -0.669 -0.075
C -0.945 0.361 2.682
H 0.325 0.457 -2.518

CC(C)C(=C=O)CN(C)C, C8H15NO

Rotational constants (GHz): 1.673, 0.908, 0.708

25
CC(C)C(=C=O)CN(C)C C8H15NO
H -1.559 -0.382 -0.928
H -1.381 -0.122 2.913
C 1.159 1.441 -1.488
N -0.214 1.173 -1.104
C 1.057 -1.964 -0.320
H 0.646 -2.383 2.389
H 0.921 -0.968 3.404
H -2.156 1.663 -1.693
C 0.995 -1.348 2.386
H 1.343 2.513 -1.453
O 1.744 -2.860 -0.616
H -1.729 -1.486 1.844
H 1.841 0.948 -0.797
C -0.486 -0.258 -1.091
H -1.021 1.492 -3.048
H -1.905 0.175 1.259
C 0.274 -0.959 0.005
C -1.305 -0.482 1.887
C 0.154 -0.498 1.443
H 0.523 0.531 1.477
C -1.130 1.841 -2.009
H -0.254 -0.720 -2.065
H 2.047 -1.345 2.100
H -0.944 2.914 -1.989
H 1.381 1.082 -2.506

CC(C)C(=C=O)Cc1ccc([N+](=O)[O-])cc1, C12H13NO3

Rotational constants (GHz): 1.115, 0.240, 0.228

29
CC(C)C(=C=O)Cc1ccc([N+](=O)[O-])cc1 C12H13NO3
O -2.195 -2.344 2.704
O 4.224 0.779 -3.147
H -3.899 -0.003 -0.747
H 0.138 1.036 2.117
C 2.618 1.027 -0.983
C -1.746 -1.458 2.093
O 3.800 -1.335 -3.348
H -3.274 -1.528 -0.120
H 0.740 -2.142 0.198
C 2.778 -0.184 -1.633
C -2.018 0.197 0.292
H -1.212 2.195 0.621
H -3.998 -0.348 0.979
H -2.727 2.158 -0.274
H 1.632 2.017 0.638
H -1.436 0.070 -0.627
C 1.275 -1.260 -0.129
C -2.177 1.694 0.545
C 2.121 -1.336 -1.224
H 0.574 -0.602 2.553
C 1.092 -0.056 0.555
H 2.276 -2.258 -1.761
H 3.146 1.899 -1.338
C -3.376 -0.463 0.090
N 3.668 -0.252 -2.798
C -1.232 -0.459 1.409
C 0.166 0.010 1.747
H -2.727 1.867 1.471
C 1.769 1.080 0.116